Distorted molecules, calculated positions (pm) and forces (nN, ±0.014). Atoms in the order of the SMILES, hydrogens last

**NC/C=N\OC(=O)Cc1ccc(Cl)cc1**

Energy above the relaxed shape: 1827 zJ

{"atoms": ["N", "C", "C", "N", "O", "C", "O", "C", "C", "C", "C", "C", "Cl", "C", "C", "H", "H", "H", "H", "H", "H", "H", "H", "H", "H", "H"],
 "positions": [[135.1, 170.2, -145.9], [29.3, 255.2, -171.8], [-103.4, 215.5, -230.7], [-173.7, 139.0, -191.7], [-158.7, 106.4, -62.9], [-220.2, -4.4, -0.4], [-313.0, -39.6, -50.1], [-167.7, -28.5, 130.9], [-51.7, -102.7, 127.2], [93.6, -32.5, 135.3], [191.1, -78.4, 140.4], [201.7, -230.1, 106.0], [353.3, -301.3, 100.4], [79.8, -301.6, 99.7], [-43.0, -254.4, 94.9], [141.4, 151.3, -241.5], [93.9, 91.2, -91.5], [-21.9, 306.6, -80.3], [58.0, 371.0, -231.8], [-112.3, 239.8, -331.6], [-245.7, -81.0, 178.1], [-168.3, 54.1, 199.2], [68.0, 77.4, 172.6], [279.7, -38.8, 148.4], [94.7, -395.2, 68.8], [-134.4, -288.4, 93.5]],
 "forces": [[-0.599, -1.352, 2.064], [-6.386, 14.429, 3.26], [20.933, 15.294, -10.646], [-22.173, -19.182, 7.283], [6.083, -0.043, 6.06], [6.848, 10.083, -0.458], [-12.542, -8.086, -5.446], [-3.684, 1.609, 2.79], [13.028, -8.649, -2.188], [-53.225, 24.026, 1.867], [38.776, -30.138, -1.955], [-4.775, 4.378, 2.327], [0.949, -0.774, -0.191], [8.128, 1.213, -1.058], [0.653, 16.923, 3.842], [2.912, -3.718, -2.587], [1.273, 0.741, -1.446], [2.845, -1.152, -0.708], [-0.295, -5.95, 2.251], [-0.999, 1.03, -2.784], [-1.738, -2.222, 0.702], [1.045, 2.031, -0.532], [1.539, -2.94, -1.937], [7.344, 3.889, 1.301], [0.784, -6.48, -1.055], [-6.722, -4.962, -0.757]]}

**N#CCC1=C[C@H](c2ccc(C(F)(F)F)cc2)C1**

Energy above the relaxed shape: 1297 zJ

{"atoms": ["N", "C", "C", "C", "C", "C", "C", "C", "C", "C", "C", "F", "F", "F", "C", "C", "C", "H", "H", "H", "H", "H", "H", "H", "H", "H", "H"],
 "positions": [[-228.1, -463.8, -179.3], [-205.0, -425.9, -75.7], [-187.6, -365.4, 56.3], [-166.4, -209.1, 38.2], [-168.9, -151.8, -63.2], [-151.6, 0.4, 16.6], [-18.8, 62.3, -4.4], [107.0, 26.4, -35.0], [204.8, 83.4, -59.9], [205.1, 228.3, -36.4], [328.3, 304.7, -48.3], [393.8, 323.3, 81.5], [422.5, 242.2, -123.9], [301.5, 418.7, -103.5], [76.3, 277.5, -0.5], [-24.7, 217.1, 20.2], [-141.0, -101.4, 144.2], [-119.1, -419.3, 111.8], [-284.8, -388.0, 116.3], [-196.8, -150.4, -176.0], [-241.0, 52.2, 23.8], [95.3, -83.4, -61.9], [306.0, 37.3, -80.7], [91.7, 407.5, 26.0], [-104.4, 271.5, 64.5], [-47.0, -111.0, 189.8], [-234.1, -92.2, 205.6]],
 "forces": [[-0.919, -2.065, -5.392], [0.761, 2.1, 5.556], [-5.043, 2.378, -0.138], [1.041, -16.155, 21.376], [-2.199, 19.213, -22.462], [5.241, -9.176, -0.286], [-5.453, 12.881, 2.571], [-25.529, -23.798, 2.344], [28.391, 19.515, -3.849], [-2.521, -6.485, -0.541], [2.776, -1.396, 2.49], [-2.323, 0.059, -4.379], [-1.039, 0.77, 1.104], [0.977, 2.651, 0.024], [22.382, 19.24, -1.856], [-15.514, -15.552, 2.572], [-4.98, -1.098, -3.258], [3.2, -0.983, 1.551], [2.093, 1.114, -1.772], [1.23, -1.534, 3.671], [-1.718, 2.597, -0.551], [1.621, 1.012, 0.695], [-2.451, 0.697, -0.081], [-1.621, -6.068, -1.251], [-1.955, -0.476, -0.008], [1.513, 0.469, 1.597], [2.04, 0.09, 0.275]]}

**C=C[C@H](Cl)S/C=C\C=O**

Energy above the relaxed shape: 23 zJ

{"atoms": ["C", "C", "C", "Cl", "S", "C", "C", "C", "O", "H", "H", "H", "H", "H", "H", "H"],
 "positions": [[0.0, -231.0, 156.2], [-90.2, -167.6, 84.2], [-82.9, -141.8, -61.3], [50.0, -230.5, -143.1], [-88.8, 33.5, -107.9], [53.6, 80.4, -24.1], [99.8, 208.2, -23.4], [31.6, 318.8, -88.8], [-72.8, 300.6, -149.0], [-9.1, -241.4, 262.3], [89.1, -275.1, 111.0], [-176.2, -123.1, 128.4], [-176.7, -184.8, -110.6], [113.0, 1.2, 24.2], [192.3, 231.6, 31.1], [72.1, 418.0, -77.3]],
 "forces": [[1.569, -0.824, 0.017], [0.419, 0.478, -0.543], [-2.511, -1.714, -2.389], [0.076, 0.271, 0.16], [-0.03, -0.586, 0.336], [1.208, 1.022, -0.029], [1.319, -0.141, 0.912], [-0.919, -1.671, 0.455], [-0.324, 0.242, -0.503], [-0.325, -0.043, 0.582], [-0.565, 0.288, 0.128], [-0.889, 0.379, 0.666], [1.856, 1.06, 1.04], [-0.802, 0.664, -0.345], [-0.687, -0.371, -0.457], [0.605, 0.948, -0.026]]}